Distorted molecules: calculated positions (Å) and forces (kcal/mol/Å, ±0.2); atoms in the order of the SMILES, hydrogens last

**C/C(=C\C(N)=O)C(=O)O**

Energy above the relaxed shape: 36.9 kcal/mol

atom x y z Fx Fy Fz
C1 0.791 1.527 0.547 42.5 -44.9 -94.8
C2 0.021 0.551 -0.275 -79.2 11.4 -36.8
C3 -0.217 -0.743 -0.189 105.9 -11.5 114.3
C4 0.611 -1.546 0.901 -61.3 -8.5 -78.8
N5 0.255 -2.848 0.807 -26.5 -66.0 21.6
O6 1.502 -1.175 1.583 35.4 26.1 34.5
C7 -0.997 1.040 -1.310 67.6 116.4 14.7
O8 -1.721 0.506 -2.061 -24.0 -27.5 -12.2
O9 -0.807 2.509 -1.372 -69.0 -34.4 -59.3
H10 1.306 1.012 1.270 35.8 -21.9 33.7
H11 1.421 2.079 -0.176 4.5 -9.0 13.8
H12 0.236 2.235 0.953 -69.3 68.0 40.8
H13 -0.836 -1.347 -0.721 -41.9 -21.1 -42.6
H14 -0.627 -3.211 0.392 27.1 24.9 8.0
H15 0.575 -3.478 1.558 0.7 16.9 -16.2
H16 -1.485 2.784 -2.144 51.7 -18.9 59.1

**N#Cc1ccc(CC(=O)OO)cc1**

Energy above the relaxed shape: 13.4 kcal/mol

atom x y z Fx Fy Fz
N1 2.936 -4.277 0.637 -111.8 171.0 -4.3
C2 2.239 -3.211 0.610 110.1 -168.6 4.3
C3 1.455 -2.010 0.582 2.7 -2.8 -0.2
C4 0.063 -2.084 0.669 -1.9 -0.7 0.2
C5 -0.690 -0.921 0.646 0.5 -0.4 0.0
C6 -0.066 0.321 0.537 -0.7 0.8 0.1
C7 -0.892 1.584 0.495 0.2 -0.3 -0.3
C8 -1.594 1.704 -0.830 0.0 0.5 0.2
O9 -2.492 1.009 -1.233 -0.2 -0.4 -0.2
O10 -1.071 2.706 -1.557 0.1 -0.2 0.1
O11 -1.723 2.795 -2.835 0.3 0.2 0.0
C12 1.321 0.387 0.443 1.0 -0.2 0.0
C13 2.086 -0.771 0.466 0.1 1.1 0.1
H14 -0.416 -3.048 0.756 0.1 0.1 0.0
H15 -1.767 -0.976 0.705 -0.5 -0.1 0.0
H16 -1.667 1.556 1.260 -0.1 0.0 0.0
H17 -0.269 2.459 0.657 0.2 0.1 0.0
H18 -2.363 2.058 -2.755 -0.4 -0.3 0.0
H19 1.810 1.347 0.351 -0.1 -0.1 0.0
H20 3.162 -0.723 0.397 0.3 0.0 0.0